Enthalpies of homolysis, computed (isolated molecules, 298.15 K, some bonds left out, ±0.02 eV):

N#CC(CC=O)N=O:

bond: radicals formed, enthalpy of homolysis (eV)
- C-N: N#C[CH]CC=O + [N]=O, 1.209
- C-C: N#C[CH]N=O + [CH2]C=O, 2.284
- C-H: N#C[C](CC=O)N=O + [H], 3.021
- C-C: [C]#N + O=CC[CH]N=O, 3.682
- C-H: N#CC(C[C]=O)N=O + [H], 3.947

NC1CCC(C=O)C1:

- C-C: NC1C[CH]CC1 + [CH]=O, 3.558
- C-N: [NH2] + O=CC1C[CH]CC1, 3.706
- C-H: NC1CC[C](C=O)C1 + [H], 3.751
- C-H: NC1CCC([C]=O)C1 + [H], 3.891
- C-H: N[C]1CCC(C=O)C1 + [H], 3.960
- C-H: NC1C[CH]C(C=O)C1 + [H], 4.239
- C-H: NC1[CH]CC(C=O)C1 + [H], 4.278
- C-H: NC1[CH]C(C=O)CC1 + [H], 4.302
- N-H: [NH]C1CCC(C=O)C1 + [H], 4.385

NCCSC[N+](=O)[O-]:

- C-N: [CH2]SCCN + O=[N+][O-], 2.297
- C-S: NCC[S] + [CH2][N+](=O)[O-], 3.166
- C-S: [CH2]CN + O=[N+]([O-])C[S], 3.376
- C-C: [CH2]N + [CH2]SC[N+](=O)[O-], 3.404
- C-N: [NH2] + [CH2]CSC[N+](=O)[O-], 3.717
- C-H: NCCS[CH][N+](=O)[O-] + [H], 3.872
- C-H: N[CH]CSC[N+](=O)[O-] + [H], 3.890
- C-H: NC[CH]SC[N+](=O)[O-] + [H], 4.155
- N-H: [NH]CCSC[N+](=O)[O-] + [H], 4.376

CO[SiH2]B(O)O:

- B-Si: CO[SiH2] + O[B]O, 3.854
- C-O: [CH3] + [O][SiH2]B(O)O, 3.889
- Si-H: CO[SiH]B(O)O + [H], 3.979
- C-H: [CH2]O[SiH2]B(O)O + [H], 4.215
- O-Si: C[O] + OB(O)[SiH2], 4.759
- B-O: CO[SiH2][B]O + [OH], 6.445